**Computed torsional profiles (isolated molecules, the rest relaxed at each angle, atoms numbered as in the SMILES, hydrogens last, ±0.4 kJ/mol)**

**CC(=O)[C@@H]1C=CCC[C@@H]1Br**

C1-C2-C4-C5 angle (degrees)	energy (kJ/mol)
0	2
60	13
120	15
180	0
240	21
300	16

**CC(=O)C(C)=O**

C1-C2-C4-C5 angle (degrees)	energy (kJ/mol)
0	27
60	24
120	11
180	0
240	11
300	24